Computed bonds broken and formed (isolated molecules, 298.15 K, bond dissociation enthalpies in kcal/mol, ±0.5 kcal/mol):

NCCNC(=O)NCCO + ClCl → NCCNC(=O)NC(Cl)CO + Cl; broken C-H in NCCNC(=O)NCCO 97.1, Cl-Cl in ClCl 57.8; formed C-Cl in NCCNC(=O)NC(Cl)CO 80.9, H-Cl in Cl 103.0; ΔH 154.9 - 183.9 = -29.0 kcal/mol